Distorted molecules, calculated positions (Å), displacements from the relaxed shape (Å), forces (eV/Å, ±0.009) and work on the way back, half of force times distance (eV). Atoms in the order of the SMILES, hydrogens last

CC(C)(C)[C@@H]1CO[C@H](OS(C)(=O)=O)C1

atom  x (Å)   y (Å)   z (Å)   dx (Å)  dy (Å)  dz (Å)  Fx (eV/Å)  Fy (eV/Å)  Fz (eV/Å)  work (eV)
C1    0.677   1.392   -1.064  -0.029  -0.148  -0.009  -0.277     9.566      3.300      0.719
C2    1.555   1.157   0.149   0.039   -0.007  -0.036  -1.214     -3.180     0.784      0.027
C3    2.899   0.509   -0.204  0.007   -0.148  0.045   0.765      8.199      -0.058     0.605
C4    1.721   2.341   1.075   0.019   -0.065  0.021   -3.579     1.596      -4.655     0.135
C5    0.890   0.017   1.027   0.053   -0.052  -0.003  -3.973     1.965      -3.020     0.152
C6    0.563   -1.344  0.309   -0.119  -0.059  -0.013  7.392      0.563      -1.289     0.448
O7    -0.490  -1.943  0.821   0.060   -0.102  0.020   -5.215     2.037      1.439      0.246
C8    -1.436  -0.746  0.992   -0.012  0.037   0.006   0.668      -0.370     -3.312     0.021
O9    -1.909  -0.344  -0.395  0.072   0.008   -0.107  -1.179     -0.563     1.706      0.136
S10   -3.297  -1.100  -0.933  -0.111  0.076   -0.025  7.603      -7.519     6.786      0.793
C11   -2.277  -2.546  -1.682  0.095   -0.032  0.023   -4.145     -1.117     2.181      0.154
O12   -3.944  -1.732  0.247   0.038   -0.035  0.094   0.036      2.300      -2.882     0.175
O13   -3.675  -0.280  -1.927  0.072   0.045   -0.032  -3.674     4.043      -4.457     -0.030
C14   -0.619  0.448   1.428   -0.020  0.068   -0.078  3.713      -7.762     3.273      0.429
H15   0.546   0.689   -1.710  -0.024  -0.007  0.021   -0.838     -4.465     -3.652     0.013
H16   1.146   2.332   -1.615  -0.086  0.012   -0.008  -0.481     -1.946     0.592      -0.007
H17   -0.376  1.977   -0.801  -0.094  0.056   0.001   2.396      -2.091     -0.363     0.171
H18   3.452   0.320   0.677   -0.044  -0.060  0.060   0.846      -0.530     0.474      -0.012
H19   3.452   1.481   -0.890  0.026   0.048   -0.092  -0.784     -2.266     2.303      0.171
H20   2.939   -0.084  -0.983  0.126   0.131   -0.083  -0.340     -4.071     -3.110     0.159
H21   2.214   3.127   0.581   -0.004  -0.061  0.086   1.157      0.904      -0.764     0.063
H22   2.176   2.134   1.899   -0.123  -0.041  -0.039  3.104      -1.551     4.989      0.256
H23   0.798   2.859   1.371   0.052   0.049   -0.016  -0.302     -0.686     -0.201     0.023
H24   1.494   -0.047  1.860   0.028   0.034   -0.050  0.985      -0.714     2.010      0.049
H25   1.452   -2.006  0.627   -0.014  -0.010  0.063   -0.991     0.652      -0.956     0.026
H26   0.683   -1.210  -0.853  0.055   -0.041  -0.091  -0.913     -0.359     1.925      0.105
H27   -2.334  -0.986  1.502   -0.088  0.129   -0.111  -0.254     -0.667     0.801      0.076
H28   -3.186  -3.082  -2.072  -0.037  0.039   0.091   1.115      -0.268     0.145      0.019
H29   -1.713  -2.263  -2.495  -0.005  -0.155  -0.032  1.340      1.066      -1.481     0.062
H30   -1.739  -3.180  -0.912  0.084   -0.102  0.046   -0.837     1.266      -0.805     0.118
H31   -1.073  1.265   1.222   -0.085  -0.058  0.087   -2.263     5.525      -1.979     0.150
H32   -0.670  0.316   2.511   -0.013  -0.077  -0.081  0.139      0.442      0.275      0.029

Sum of the work: 5.481 eV. Energy above the relaxed shape: 5.746 eV

C#CC(=O)/C=C/[C@@H](O)Oc1ccccc1

atom  x (Å)   y (Å)   z (Å)   dx (Å)  dy (Å)  dz (Å)  Fx (eV/Å)  Fy (eV/Å)  Fz (eV/Å)  work (eV)
C1    3.145   -3.716  -2.541  -0.199  0.023   0.071   42.719     -4.081     -14.846    4.825
C2    2.209   -3.631  -2.217  0.000   0.000   0.000   -38.154    3.536      13.235     0.000
C3    0.832   -3.518  -1.744  0.000   0.000   0.000   0.051      -0.039     -0.042     0.000
O4    0.066   -4.455  -1.845  0.000   0.000   0.000   -0.027     0.051      0.036      0.000
C5    0.414   -2.235  -1.149  0.000   0.000   0.000   -0.095     -0.071     0.022      0.000
C6    1.230   -1.183  -1.051  0.000   0.000   0.000   -0.013     0.013      -0.018     0.000
C7    0.842   0.152   -0.490  0.000   0.000   0.000   0.016      -0.008     0.008      0.000
O8    1.106   1.171   -1.419  0.000   0.000   0.000   0.008      -0.002     0.002      0.000
O9    -0.506  0.102   -0.117  0.000   0.000   0.000   0.004      -0.005     -0.013     0.000
C10   -0.962  1.064   0.753   0.000   0.000   0.000   -0.004     0.003      0.013      0.000
C11   -0.278  2.239   1.043   0.000   0.000   0.000   -0.004     0.010      0.004      0.000
C12   -0.836  3.136   1.953   0.000   0.000   0.000   0.007      -0.006     -0.006     0.000
C13   -2.060  2.877   2.552   0.000   0.000   0.000   0.011      0.021      0.011      0.000
C14   -2.739  1.703   2.239   0.000   0.000   0.000   -0.019     -0.019     -0.008     0.000
C15   -2.194  0.796   1.344   0.000   0.000   0.000   -0.010     -0.011     0.000      0.000
H16   4.339   -3.856  -2.963  0.000   0.000   0.000   -4.525     0.559      1.603      0.000
H17   -0.606  -2.200  -0.793  0.000   0.000   0.000   0.013      0.022      -0.001     0.000
H18   2.248   -1.242  -1.416  0.000   0.000   0.000   0.013      0.009      0.007      0.000
H19   1.460   0.391   0.378   0.000   0.000   0.000   0.001      0.009      0.003      0.000
H20   0.624   0.964   -2.225  0.000   0.000   0.000   -0.005     -0.002     -0.005     0.000
H21   0.653   2.475   0.552   0.000   0.000   0.000   -0.004     -0.001     0.002      0.000
H22   -0.305  4.050   2.179   0.000   0.000   0.000   -0.002     -0.001     -0.001     0.000
H23   -2.484  3.582   3.252   0.000   0.000   0.000   -0.004     0.001      0.001      0.000
H24   -3.695  1.489   2.697   0.000   0.000   0.000   0.018      0.001      -0.007     0.000
H25   -2.701  -0.126  1.096   0.000   0.000   0.000   0.005      0.011      0.001      0.000

Sum of the work: 4.825 eV. Energy above the relaxed shape: 4.120 eV

O=C(Cc1ccncc1)OC[N+](=O)[O-]

atom  x (Å)   y (Å)   z (Å)   dx (Å)  dy (Å)  dz (Å)  Fx (eV/Å)  Fy (eV/Å)  Fz (eV/Å)  work (eV)
O1    -1.063  0.457   -0.964  0.067   0.055   0.008   -1.917     -1.419     -2.855     0.115
C2    -0.427  0.988   -0.143  0.046   0.014   0.012   2.060      -0.824     2.838      -0.059
C3    0.668   0.262   0.675   0.070   -0.138  -0.056  -0.940     4.939      3.838      0.481
C4    0.993   -1.130  0.356   -0.073  -0.171  0.056   12.752     10.913     -2.882     1.479
C5    2.526   -1.215  -0.233  0.161   -0.056  -0.084  -4.779     -3.666     1.189      0.332
C6    2.847   -2.592  -0.653  0.087   -0.154  -0.125  -12.385    6.887      3.933      1.315
N7    1.929   -3.566  -0.600  -0.029  -0.063  -0.112  -1.654     -2.385     2.363      0.033
C8    0.760   -3.518  0.146   0.051   -0.220  0.205   3.837      7.095      -3.322     1.023
C9    0.268   -2.069  0.416   0.048   -0.006  0.074   -4.941     -13.571    0.487      0.060
O10   -0.616  2.230   0.281   0.014   -0.079  0.157   -1.481     2.985      -2.699     0.340
C11   -1.744  2.936   -0.671  -0.028  0.033   -0.176  2.590      8.737      19.766     1.632
N12   -3.031  2.550   0.221   -0.035  -0.023  -0.022  -0.319     -0.752     0.289      -0.011
O13   -2.822  1.708   1.218   0.130   -0.069  0.060   -2.239     3.628      -3.888     0.387
O14   -4.094  3.109   -0.278  -0.112  -0.049  -0.107  3.124      -2.315     2.495      0.252
H15   0.145   0.373   1.962   -0.017  0.010   0.230   1.651      -0.353     -3.809     0.454
H16   1.548   1.152   0.681   0.126   0.042   -0.098  -1.857     -2.953     0.179      0.188
H17   2.985   -0.234  -0.241  -0.082  0.103   -0.040  0.708      -0.573     -0.220     0.054
H18   3.722   -2.674  -0.766  -0.048  -0.060  0.111   11.953     -2.581     -2.826     0.366
H19   0.051   -4.204  -0.061  -0.018  -0.034  -0.026  -1.843     -2.643     -0.138     -0.063
H20   -0.727  -1.961  0.595   0.078   0.004   -0.077  -2.728     0.105      1.061      0.147
H21   -1.848  2.442   -1.348  0.028   -0.114  0.164   -1.712     -9.210     -14.740    0.708
H22   -1.646  4.062   -0.490  -0.039  0.084   -0.053  0.122      -2.044     -1.064     0.060

Sum of the work: 9.293 eV. Energy above the relaxed shape: 9.642 eV

CC[SiH2]OCBr

atom  x (Å)   y (Å)   z (Å)   dx (Å)  dy (Å)  dz (Å)  Fx (eV/Å)  Fy (eV/Å)  Fz (eV/Å)  work (eV)
C1    -0.575  1.153   1.500   0.007   -0.029  -0.073  2.021      1.557      7.161      0.277
C2    0.143   -0.121  1.490   -0.020  0.023   0.106   1.037      -1.680     -3.548     0.218
Si3   1.187   -0.138  -0.184  -0.007  0.056   -0.027  0.974      -1.306     2.732      0.077
O4    0.351   0.216   -1.516  0.017   -0.012  0.000   -0.704     0.195      -1.242     0.007
C5    -0.384  -0.672  -2.261  0.018   -0.022  0.001   -0.785     0.500      -1.672     0.013
Br6   -2.080  -1.167  -1.359  0.020   -0.008  0.024   0.105      0.059      -0.059     0.000
H7    0.133   2.007   1.559   0.026   -0.019  -0.032  -0.473     -0.334     -0.238     -0.001
H8    -1.250  1.313   0.810   0.037   -0.033  0.051   -3.141     0.476      -3.869     0.165
H9    -1.170  1.227   2.517   -0.030  0.038   0.009   0.915      0.079      -1.734     0.020
H10   0.858   -0.380  2.241   0.016   -0.057  0.016   0.314      0.450      0.828      0.004
H11   -0.536  -0.958  1.409   0.005   0.019   0.038   -0.257     -0.287     0.088      0.002
H12   2.287   0.845   -0.006  0.015   0.038   0.084   -0.315     0.057      -0.291     0.014
H13   1.859   -1.502  -0.338  0.110   0.045   0.049   -0.433     0.585      -0.118     0.014
H14   0.100   -1.646  -2.427  -0.001  -0.045  0.003   -0.010     0.492      0.080      0.011
H15   -0.729  -0.189  -3.260  -0.019  -0.004  -0.070  0.750      -0.843     1.882      0.071

Sum of the work: 0.890 eV. Energy above the relaxed shape: 0.887 eV